Bond dissociation enthalpy by substituent, calculated (gas phase, 298.15 K, ±2 kJ/mol)

substituent: molecule, product, bond dissociation enthalpy (kJ/mol)
acetoxy: CC(=O)OCNC(=O)OCCO, CC(=O)OCNC(=O)O[CH]CO + [H], 408
amino: NCNC(=O)OCCO, NCNC(=O)O[CH]CO + [H], 413
aminomethyl: NCCNC(=O)OCCO, NCCNC(=O)O[CH]CO + [H], 413
hydroxy: O=C(NCO)OCCO, O=C(NCO)O[CH]CO + [H], 414
methoxycarbonyl: COC(=O)CNC(=O)OCCO, COC(=O)CNC(=O)O[CH]CO + [H], 414
acetamido: CC(=O)NCNC(=O)OCCO, CC(=O)NCNC(=O)O[CH]CO + [H], 415
isopropyl: CC(C)CNC(=O)OCCO, CC(C)CNC(=O)O[CH]CO + [H], 416
cyclopropyl: O=C(NCC1CC1)OCCO, O=C(NCC1CC1)O[CH]CO + [H], 417
H: CNC(=O)OCCO, CNC(=O)O[CH]CO + [H], 417
tert-butyl: CC(C)(C)CNC(=O)OCCO, CC(C)(C)CNC(=O)O[CH]CO + [H], 417
acetyl: CC(=O)CNC(=O)OCCO, CC(=O)CNC(=O)O[CH]CO + [H], 417
benzyl: O=C(NCCc1ccccc1)OCCO, O=C(NCCc1ccccc1)O[CH]CO + [H], 417
methyl: CCNC(=O)OCCO, CCNC(=O)O[CH]CO + [H], 417
ethyl: CCCNC(=O)OCCO, CCCNC(=O)O[CH]CO + [H], 417
carbamoyl: NC(=O)CNC(=O)OCCO, NC(=O)CNC(=O)O[CH]CO + [H], 417
phenyl: O=C(NCc1ccccc1)OCCO, O=C(NCc1ccccc1)O[CH]CO + [H], 417
methoxy: COCNC(=O)OCCO, COCNC(=O)O[CH]CO + [H], 418
hydroxymethyl: O=C(NCCO)OCCO, O=C(NCCO)O[CH]CO + [H], 418
vinyl: C=CCNC(=O)OCCO, C=CCNC(=O)O[CH]CO + [H], 418
mercapto: O=C(NCS)OCCO, O=C(NCS)O[CH]CO + [H], 418
cyano: N#CCNC(=O)OCCO, N#CCNC(=O)O[CH]CO + [H], 418
formyl: O=CCNC(=O)OCCO, O=CCNC(=O)O[CH]CO + [H], 418
carboxy: O=C(O)CNC(=O)OCCO, O=C(O)CNC(=O)O[CH]CO + [H], 418
trifluoromethyl: O=C(NCC(F)(F)F)OCCO, O=C(NCC(F)(F)F)O[CH]CO + [H], 418
ethynyl: C#CCNC(=O)OCCO, C#CCNC(=O)O[CH]CO + [H], 418
methylthio: CSCNC(=O)OCCO, CSCNC(=O)O[CH]CO + [H], 418
bromo: O=C(NCBr)OCCO, O=C(NCBr)O[CH]CO + [H], 419
fluoro: O=C(NCF)OCCO, O=C(NCF)O[CH]CO + [H], 419
nitro: O=C(NC[N+](=O)[O-])OCCO, O=C(NC[N+](=O)[O-])O[CH]CO + [H], 419
dimethylamino: CN(C)CNC(=O)OCCO, CN(C)CNC(=O)O[CH]CO + [H], 422
methylsulfonyl: CS(=O)(=O)CNC(=O)OCCO, CS(=O)(=O)CNC(=O)O[CH]CO + [H], 422
chloro: O=C(NCCl)OCCO, O=C(NCCl)O[CH]CO + [H], 423